**Dissociation curves (calculated, gas phase, molecules kept rigid in the shapes that they have in contact, zero with the same shapes far apart, ±0.1 kcal/mol)**

COC[C@@H]1CS1 and ClC(Cl)Cl, O···Cl:

distance (Å): energy (kcal/mol)
3.18: -3.5
3.38: -5.4
3.58: -5.9
3.78: -5.6
3.98: -4.9
4.28: -3.8
4.58: -2.8
5.08: -1.6
5.58: -0.9
6.58: -0.3
7.58: -0.1
9.58: 0.0

OC[C@@H]([SiH3])Cl and CNC(C)=O, H···O:

1.37: -4.8
1.57: -11.8
1.77: -13.3
1.97: -12.5
2.17: -10.8
2.47: -8.2
2.77: -6.0
3.27: -3.5
3.77: -2.1
4.77: -0.9
5.77: -0.5
7.77: -0.2

NC(=O)C[SiH3] and C1CO1, H···O:

1.50: -3.0
1.70: -8.1
1.90: -9.3
2.10: -8.7
2.30: -7.5
2.60: -5.7
2.90: -4.3
3.40: -2.6
3.90: -1.7
4.90: -0.8
5.90: -0.4
7.90: -0.2

CC=C=C[SiH3] and CS, Si···S:

3.52: -2.3
3.72: -3.2
3.92: -3.5
4.12: -3.3
4.32: -3.0
4.62: -2.5
4.92: -2.0
5.42: -1.4
5.92: -0.9
6.92: -0.4
7.92: -0.2
9.92: 0.0

CCO and NN, H···N:

1.56: -2.4
1.76: -7.1
1.96: -8.1
2.16: -7.6
2.36: -6.5
2.66: -4.8
2.96: -3.5
3.46: -2.0
3.96: -1.2
4.96: -0.5
5.96: -0.3
7.96: -0.1

[C-]#N and CNC, N···H:

1.59: -6.8
1.79: -10.8
1.99: -11.7
2.19: -11.2
2.39: -10.1
2.69: -8.4
2.99: -6.8
3.49: -4.9
3.99: -3.6
4.99: -2.1
5.99: -1.4
7.99: -0.8